Bonds broken and formed, computed (isolated molecules, 298.15 K, bond dissociation enthalpies in kJ/mol, from a machine-learned potential, ±2 kJ/mol)

Nc1ccc(C(Br)CCC(=O)O)cc1 + CCl → CCCC(=O)O + Nc1ccc(C(Cl)Br)cc1
Broken: C-C in Nc1ccc(C(Br)CCC(=O)O)cc1 328.9, C-Cl in CCl 349.7
Formed: C-C in CCCC(=O)O 375.6, C-Cl in Nc1ccc(C(Cl)Br)cc1 284.4
ΔH = 678.6 - 660.0 = 18.6 kJ/mol

Nc1ccc(C(Br)CO)cc1 + OO → Nc1ccc(O)cc1 + OCC(O)Br
Broken: C-C in Nc1ccc(C(Br)CO)cc1 439.3, O-O in OO 209.5
Formed: C-O in Nc1ccc(O)cc1 462.2, C-O in OCC(O)Br 416.7
ΔH = 648.8 - 878.9 = -230.1 kJ/mol

O=C(O)CC(Br)CC(F)(F)F + N → NCC(Br)CC(F)(F)F + O=CO
Broken: C-C in O=C(O)CC(Br)CC(F)(F)F 373.0, N-H in N 448.6
Formed: C-N in NCC(Br)CC(F)(F)F 354.7, C-H in O=CO 411.6
ΔH = 821.6 - 766.3 = 55.3 kJ/mol

O=CCC(Br)OC(F)(F)F + ClCl → Cl + O=CC(Cl)C(Br)OC(F)(F)F
Broken: H-C in O=CCC(Br)OC(F)(F)F 386.4, Cl-Cl in ClCl 242.0
Formed: H-Cl in Cl 431.1, C-Cl in O=CC(Cl)C(Br)OC(F)(F)F 298.9
ΔH = 628.4 - 730.0 = -101.6 kJ/mol

O=[N+]([O-])CC(O)Br + OO → OC(O)Br + O=[N+]([O-])CO
Broken: C-C in O=[N+]([O-])CC(O)Br 365.1, O-O in OO 209.5
Formed: C-O in OC(O)Br 410.5, C-O in O=[N+]([O-])CO 403.9
ΔH = 574.6 - 814.4 = -239.8 kJ/mol

O=[N+]([O-])c1ccc(C(Br)CO)cc1 + ClCl → OCC(Cl)Br + O=[N+]([O-])c1ccc(Cl)cc1
Broken: C-C in O=[N+]([O-])c1ccc(C(Br)CO)cc1 431.8, Cl-Cl in ClCl 242.0
Formed: C-Cl in OCC(Cl)Br 341.6, C-Cl in O=[N+]([O-])c1ccc(Cl)cc1 404.5
ΔH = 673.8 - 746.1 = -72.3 kJ/mol

OC(Br)CC1CO1 + OO → OCC(O)Br + OC1CO1
Broken: C-C in OC(Br)CC1CO1 401.8, O-O in OO 209.5
Formed: C-O in OCC(O)Br 397.3, C-O in OC1CO1 441.5
ΔH = 611.3 - 838.8 = -227.5 kJ/mol

OCC(Br)Br + Cl → OCC(Cl)(Br)Br + [H][H]
Broken: C-H in OCC(Br)Br 410.1, Cl-H in Cl 431.1
Formed: C-Cl in OCC(Cl)(Br)Br 316.0, H-H in [H][H] 435.4
ΔH = 841.2 - 751.4 = 89.8 kJ/mol